Distorted molecules, computed positions (Å) and forces (eV/Å, ±0.009). Atoms in the order of the SMILES, hydrogens last

## N#C[C@H]1CCN([N+](=O)[O-])C1

Energy above the relaxed shape: 0.272 eV

{"atoms": ["N", "C", "C", "C", "C", "N", "N", "O", "O", "C", "H", "H", "H", "H", "H", "H", "H"],
 "positions": [[1.766, 0.105, -3.271], [1.169, -0.15, -2.293], [0.483, -0.47, -1.065], [1.368, -0.455, 0.162], [0.373, -0.331, 1.316], [-0.653, 0.543, 0.719], [-1.86, 0.577, 1.282], [-1.945, 0.16, 2.459], [-2.857, 1.068, 0.679], [-0.59, 0.571, -0.773], [0.031, -1.457, -1.179], [1.997, 0.444, 0.169], [2.028, -1.288, 0.274], [0.766, 0.08, 2.202], [-0.076, -1.306, 1.529], [-1.543, 0.316, -1.167], [-0.345, 1.533, -1.109]],
 "forces": [[-1.05, -0.374, 1.599], [1.544, 0.327, -2.122], [-0.225, -0.143, -0.192], [0.25, 1.2, 0.848], [-0.856, -0.863, -1.399], [0.496, 0.137, -1.133], [-2.954, 0.3, 1.798], [0.55, 0.297, -1.335], [2.272, -0.773, 0.212], [-0.203, -1.063, 1.584], [-0.087, 0.021, 0.042], [-0.114, -0.124, -0.223], [0.202, -0.637, -0.073], [0.427, 0.503, 0.932], [-0.002, 0.106, 0.174], [-0.792, -0.237, -0.306], [0.541, 1.324, -0.408]]}

## C=CC[C@H](C(=O)O)C(=O)OC

Energy above the relaxed shape: 1.527 eV

{"atoms": ["C", "C", "C", "C", "C", "O", "O", "C", "O", "O", "C", "H", "H", "H", "H", "H", "H", "H", "H", "H", "H"],
 "positions": [[-2.209, -1.604, 0.066], [-1.252, -1.214, -0.863], [0.217, -1.51, -0.684], [0.998, -0.116, -0.775], [2.498, -0.421, -0.598], [3.109, -0.653, -1.56], [2.948, -0.441, 0.65], [0.446, 0.761, 0.311], [0.729, 0.752, 1.57], [-0.402, 1.659, -0.076], [-0.979, 2.57, 0.851], [-1.859, -2.016, 1.044], [-3.197, -1.479, 0.012], [-1.591, -0.866, -1.756], [0.417, -1.891, 0.265], [0.653, -2.103, -1.52], [0.869, 0.456, -1.703], [2.322, -0.085, 1.262], [-1.675, 3.155, 0.349], [-1.531, 1.935, 1.562], [-0.409, 3.118, 1.393]],
 "forces": [[6.072, -0.019, 0.249], [-1.221, -2.858, 3.907], [-0.121, 2.399, -2.648], [-0.245, -0.069, 1.073], [-2.968, 1.146, 1.992], [2.445, -0.933, -2.33], [1.874, -0.803, -0.882], [0.794, 0.844, 5.164], [-0.035, -0.955, -3.787], [-0.251, 1.003, -2.147], [-3.982, -5.279, -1.068], [-0.218, 0.255, -0.946], [-3.569, 0.647, -0.742], [-0.647, 1.199, -2.495], [0.339, -0.963, 1.41], [-0.489, 0.088, 0.771], [-0.073, -0.711, 0.063], [-1.336, 0.548, 0.842], [-0.973, 0.835, -1.279], [0.004, 0.33, -0.109], [4.597, 3.298, 2.962]]}

## F[C@H](Br)CCS

Energy above the relaxed shape: 0.179 eV

{"atoms": ["F", "C", "Br", "C", "C", "S", "H", "H", "H", "H", "H", "H"],
 "positions": [[-0.809, 2.291, 0.81], [0.08, 1.374, 0.428], [1.297, 2.146, -0.805], [-0.693, 0.146, -0.227], [0.215, -0.98, -0.627], [1.162, -1.698, 0.721], [0.686, 1.058, 1.232], [-1.214, 0.532, -1.083], [-1.408, -0.152, 0.56], [-0.364, -1.75, -1.101], [0.982, -0.685, -1.319], [0.107, -2.184, 1.393]],
 "forces": [[-0.682, 0.718, 0.425], [-1.003, -2.101, -1.521], [0.535, 0.415, -0.646], [0.915, 1.623, 1.529], [-0.082, -0.25, 0.253], [0.014, -0.252, 0.442], [0.43, -0.247, 1.023], [-0.395, 0.153, -0.364], [0.176, -0.066, -0.469], [-0.211, -0.404, -0.237], [0.179, 0.399, -0.441], [0.122, 0.013, 0.007]]}